**Calculated reaction enthalpies from bond strengths (isolated molecules, 298.15 K, bond dissociation enthalpies in kcal/mol, machine-learned potential, ±0.5 kcal/mol)**

NCCC(O)C(O)CF + N -> NCF + NCCC(O)CO; broken C-C in NCCC(O)C(O)CF 88.9, N-H in N 107.2; formed C-N in NCF 95.8, C-H in NCCC(O)CO 95.1; ΔH 196.1 - 190.9 = 5.2 kcal/mol

O=C(O)C(O)C(O)CB(O)O + [H][H] -> O=CO + OCC(O)CB(O)O; broken C-C in O=C(O)C(O)C(O)CB(O)O 89.9, H-H in [H][H] 104.1; formed C-H in O=CO 98.4, C-H in OCC(O)CB(O)O 96.3; ΔH 194.0 - 194.7 = -0.7 kcal/mol

O=[N+]([O-])CC(O)CO + C -> COCC(O)C[N+](=O)[O-] + [H][H]; broken O-H in O=[N+]([O-])CC(O)CO 106.4, C-H in C 104.7; formed O-C in COCC(O)C[N+](=O)[O-] 84.5, H-H in [H][H] 104.1; ΔH 211.1 - 188.6 = 22.5 kcal/mol